## Interaction energies of c1cc[nH+]cc1 and Br, H···Br (calculated, gas phase, molecules kept rigid in the shapes that they have in contact, zero with the same shapes far apart, machine-learned potential, ±0.4 kJ/mol)

distance (Å): interaction energy (kJ/mol)
2.02: -14.6
2.22: -26.7
2.42: -29.3
2.62: -27.8
2.82: -24.6
3.12: -19.5
3.42: -15.1
3.92: -10.0
4.42: -6.8
5.42: -3.6
6.42: -2.0
8.42: -1.0